## Conformers of C[C@@H]1C[C@@](N)(N(C)C)CS1 (computed, gas phase, atoms numbered as in the SMILES, hydrogens last, ±0.4 kJ/mol)

| conformer | shape | relative energy (kJ/mol) |
| --- | --- | --- |
| 1 | C3-C4-N5-H17 -76°; C3-C4-N6-C7 -65° | 0.00 |
| 2 | C3-C4-N5-H17 -58°; C3-C4-N6-C7 -58° | 2.20 |
| 3 | C3-C4-N5-H17 174°; C3-C4-N6-C7 -53° | 5.05 |
| 4 | C3-C4-N5-H17 79°; C3-C4-N6-C7 45° | 10.62 |